Bond dissociation enthalpies of Nc1ccnn1B(O)O, computed (isolated molecules, 298.15 K, from a machine-learned potential, ±2 kJ/mol)

{"bond": "C-N", "radicals_formed": "[NH2] (amino radical) + OB(O)n1[c]ccn1", "bond_dissociation_enthalpy_kj_per_mol": 469}
{"bond": "B-N", "radicals_formed": "NC1=CC=N[N]1 + O[B]O", "bond_dissociation_enthalpy_kj_per_mol": 496}
{"bond": "B-O", "radicals_formed": "Nc1ccnn1[B]O + [OH] (hydroxyl radical)", "bond_dissociation_enthalpy_kj_per_mol": 637}
{"bond": "N-H", "radicals_formed": "[NH]c1ccnn1B(O)O + [H] (hydrogen atom)", "bond_dissociation_enthalpy_kj_per_mol": 382}
{"bond": "C-H", "radicals_formed": "Nc1[c]cnn1B(O)O + [H] (hydrogen atom)", "bond_dissociation_enthalpy_kj_per_mol": 506}
{"bond": "C-H", "radicals_formed": "Nc1c[c]nn1B(O)O + [H] (hydrogen atom)", "bond_dissociation_enthalpy_kj_per_mol": 486}
{"bond": "O-H", "radicals_formed": "Nc1ccnn1B([O])O + [H] (hydrogen atom)", "bond_dissociation_enthalpy_kj_per_mol": 510}